Conformers (calculated, gas phase, atoms numbered as in the SMILES, hydrogens last, ±0.4 kJ/mol)

CS(=O)(=O)[C@@H]1CC[C@@H](OCS)C[C@@H](C(=O)Nc2cc[nH]c2)C1

| conformer | shape | energy above the lowest (kJ/mol) |
| --- | --- | --- |
| 1 | C1-S2-C5-C6 -162°; C7-C8-O9-C10 -170°; C8-O9-C10-S11 -97°; O9-C10-S11-H34 -75°; C12-C13-C14-O15 22°; hydrogen bond N16-H···O3 2.10 Å | 0.00 |
| 2 | C1-S2-C5-C6 -177°; C7-C8-O9-C10 -150°; C8-O9-C10-S11 72°; O9-C10-S11-H34 68°; C12-C13-C14-O15 68° | 3.63 |
| 3 | C1-S2-C5-C6 -82°; C7-C8-O9-C10 -72°; C8-O9-C10-S11 -69°; O9-C10-S11-H34 -66°; C12-C13-C14-O15 19°; hydrogen bond N16-H···O4 2.09 Å | 4.92 |
| 4 | C1-S2-C5-C6 -69°; C7-C8-O9-C10 -152°; C8-O9-C10-S11 72°; O9-C10-S11-H34 68°; C12-C13-C14-O15 64° | 9.23 |
| 5 | C1-S2-C5-C6 -178°; C7-C8-O9-C10 -86°; C8-O9-C10-S11 -72°; O9-C10-S11-H34 -68°; C12-C13-C14-O15 86° | 12.55 |

CS(=O)(=O)[C@@H]1CC[C@@H](OCS)C[C@H](C(=O)Nc2cc[nH]c2)C1

| conformer | shape | energy above the lowest (kJ/mol) |
| --- | --- | --- |
| 1 | C1-S2-C5-C6 61°; C7-C8-O9-C10 -154°; C8-O9-C10-S11 76°; O9-C10-S11-H34 69°; C12-C13-C14-O15 -32° | 0.00 |
| 2 | C1-S2-C5-C6 68°; C7-C8-O9-C10 -61°; C8-O9-C10-S11 -65°; O9-C10-S11-H34 90°; C12-C13-C14-O15 -92° | 6.13 |
| 3 | C1-S2-C5-C6 65°; C7-C8-O9-C10 -156°; C8-O9-C10-S11 69°; O9-C10-S11-H34 -95°; C12-C13-C14-O15 -84° | 6.15 |
| 4 | C1-S2-C5-C6 -175°; C7-C8-O9-C10 -152°; C8-O9-C10-S11 71°; O9-C10-S11-H34 67°; C12-C13-C14-O15 154° | 7.13 |
| 5 | C1-S2-C5-C6 -69°; C7-C8-O9-C10 -82°; C8-O9-C10-S11 -178°; O9-C10-S11-H34 -74°; C12-C13-C14-O15 -56° | 15.72 |

CS(=O)(=O)[C@@H]1CC[C@H](OCS)C[C@@H](C(=O)Nc2cc[nH]c2)C1

| conformer | shape | energy above the lowest (kJ/mol) |
| --- | --- | --- |
| 1 | C1-S2-C5-C6 -62°; C7-C8-O9-C10 155°; C8-O9-C10-S11 -75°; O9-C10-S11-H34 -68°; C12-C13-C14-O15 -22°; hydrogen bond N16-H···O3 2.17 Å | 0.00 |
| 2 | C1-S2-C5-C6 -67°; C7-C8-O9-C10 166°; C8-O9-C10-S11 -62°; O9-C10-S11-H34 88°; C12-C13-C14-O15 43° | 12.02 |
| 3 | C1-S2-C5-C6 59°; C7-C8-O9-C10 160°; C8-O9-C10-S11 -70°; O9-C10-S11-H34 -68°; C12-C13-C14-O15 74° | 17.64 |
| 4 | C1-S2-C5-C6 -168°; C7-C8-O9-C10 148°; C8-O9-C10-S11 -73°; O9-C10-S11-H34 -68°; C12-C13-C14-O15 82° | 18.36 |
| 5 | C1-S2-C5-C6 -170°; C7-C8-O9-C10 69°; C8-O9-C10-S11 166°; O9-C10-S11-H34 74°; C12-C13-C14-O15 132° | 20.43 |

CS(=O)(=O)[C@@H]1CC[C@@H](Oc2cnncn2)[C@H]2CCS[C@@H]21

| conformer | shape | energy above the lowest (kJ/mol) |
| --- | --- | --- |
| 1 | C1-S2-C5-C6 -157°; C7-C8-O9-C10 -81°; C8-O9-C10-C11 180°; S2 on C5 axial; O9 on C8 axial; C17 on C16 equatorial; S19 on C20 equatorial | 0.00 |
| 2 | C1-S2-C5-C6 -157°; C7-C8-O9-C10 -144°; C8-O9-C10-C11 180°; S2 on C5 axial; O9 on C8 axial; C17 on C16 equatorial; S19 on C20 equatorial | 1.35 |
| 3 | C1-S2-C5-C6 -44°; C7-C8-O9-C10 -82°; C8-O9-C10-C11 180°; S2 on C5 axial; O9 on C8 axial; C17 on C16 equatorial; S19 on C20 equatorial | 16.50 |
| 4 | C1-S2-C5-C6 -159°; C7-C8-O9-C10 -78°; C8-O9-C10-C11 -180° | 20.97 |